Bond lengths and angles (computed, isolated molecules, atoms numbered as in the SMILES, hydrogens last)

CC(C)Nc1nnsn1:

bond	length (Å)
C1-C2	1.517
C2-C3	1.523
C2-N4	1.458
N4-C5	1.354
C5:N6	1.384
N6:N7	1.289
N7:S8	1.654
S8:N9	1.625
N9:C5	1.321

angle	value (degrees)
C1-C2-C3	111.8
C1-C2-N4	108.3
C3-C2-N4	112.0
C2-N4-C5	121.4
N4-C5-N6	118.6
N4-C5-N9	124.2
N6-C5-N9	117.2
C5-N6-N7	111.0
N6-N7-S8	109.5
N7-S8-N9	96.7
S8-N9-C5	105.5

CC[C@]1([N+](=O)[O-])CCC[C@H]2CCC[C@H]21:

bond	length (Å)
C1-C2	1.522
C2-C3	1.533
C3-N4	1.530
N4=O5	1.220
N4-O6	1.223
C3-C7	1.523
C7-C8	1.526
C8-C9	1.523
C9-C10	1.527
C10-C11	1.529
C11-C12	1.541
C12-C13	1.546
C13-C14	1.539
C14-C3	1.532
C14-C10	1.537

angle	value (degrees)
C1-C2-C3	115.0
C2-C3-N4	105.4
C2-C3-C7	113.3
C2-C3-C14	110.4
N4-C3-C7	109.0
N4-C3-C14	106.4
C7-C3-C14	111.9
C3-N4-O5	119.0
C3-N4-O6	116.6
O5-N4-O6	124.4
C3-C7-C8	110.8
C7-C8-C9	110.4
C8-C9-C10	111.8
C9-C10-C11	111.9

CC[C@]1([N+](=O)[O-])CCC[C@@H]2CCC[C@@H]21:

bond	length (Å)
C1-C2	1.522
C2-C3	1.531
C3-N4	1.539
N4=O5	1.222
N4-O6	1.221
C3-C7	1.527
C7-C8	1.523
C8-C9	1.523
C9-C10	1.527
C10-C11	1.528
C11-C12	1.541
C12-C13	1.547
C13-C14	1.541
C14-C3	1.526
C14-C10	1.537

angle	value (degrees)
C1-C2-C3	114.8
C2-C3-N4	104.9
C2-C3-C7	110.7
C2-C3-C14	113.4
N4-C3-C7	106.4
N4-C3-C14	108.9
C7-C3-C14	112.0
C3-N4-O5	116.6
C3-N4-O6	119.2
O5-N4-O6	124.2
C3-C7-C8	112.4
C7-C8-C9	110.4
C8-C9-C10	111.3
C9-C10-C11	112.2

CP(C)[C@]1(Cl)CCCC[C@@H]2CCCC[C@@H]2C1:

bond	length (Å)
C1-P2	1.833
P2-C3	1.832
P2-C4	1.868
C4-Cl5	1.830
C4-C6	1.530
C6-C7	1.528
C7-C8	1.531
C8-C9	1.537
C9-C10	1.535
C10-C11	1.531
C11-C12	1.526
C12-C13	1.524
C13-C14	1.525
C14-C15	1.534
C15-C16	1.541
C16-C4	1.533
C15-C10	1.541

angle	value (degrees)
C1-P2-C3	99.3
C1-P2-C4	101.9
C3-P2-C4	101.9
P2-C4-Cl5	112.2
P2-C4-C6	110.3
P2-C4-C16	108.1
Cl5-C4-C6	104.9
Cl5-C4-C16	106.2
C6-C4-C16	115.2
C4-C6-C7	117.0
C6-C7-C8	117.0
C7-C8-C9	114.4
C8-C9-C10	117.7
C9-C10-C11	111.8

Cc1ccc(CC(=N)OCC(C)C)cc1:

bond	length (Å)
C1-C2	1.503
C2:C3	1.394
C3:C4	1.390
C4:C5	1.394
C5-C6	1.500
C6-C7	1.512
C7=N8	1.268
C7-O9	1.345
O9-C10	1.432
C10-C11	1.514
C11-C12	1.523
C11-C13	1.523
C5:C14	1.394
C14:C15	1.390
C15:C2	1.394

angle	value (degrees)
C1-C2-C3	120.9
C1-C2-C15	121.0
C3-C2-C15	118.1
C2-C3-C4	121.0
C3-C4-C5	120.8
C4-C5-C6	120.8
C4-C5-C14	118.3
C6-C5-C14	120.9
C5-C6-C7	113.6
C6-C7-N8	128.7
C6-C7-O9	109.6
N8-C7-O9	121.6
C7-O9-C10	115.8
O9-C10-C11	108.1

C[C@H]1CC[C@]23[C@@H](CC[C@@H]2NC[C@@H]3C(C)(C)C)C1:

bond	length (Å)
C1-C2	1.527
C2-C3	1.527
C3-C4	1.528
C4-C5	1.541
C5-C6	1.548
C6-C7	1.572
C7-C8	1.546
C8-C9	1.510
C9-N10	1.448
N10-C11	1.485
C11-C12	1.562
C12-C13	1.547
C13-C14	1.528
C13-C15	1.531
C13-C16	1.535
C6-C17	1.529
C17-C2	1.533
C9-C5	1.534
C12-C5	1.557

angle	value (degrees)
C1-C2-C3	111.7
C1-C2-C17	115.1
C3-C2-C17	109.0
C2-C3-C4	112.7
C3-C4-C5	114.1
C4-C5-C6	111.6
C4-C5-C9	111.1
C4-C5-C12	113.1
C6-C5-C9	99.5
C6-C5-C12	122.7
C9-C5-C12	96.1
C5-C6-C7	104.3
C5-C6-C17	117.0
C7-C6-C17	112.4